Vibrations (calculated, gas phase, harmonic)

Nc1cnc2ccccc2n1, C8H7N3:

Frequencies (harmonic, cm-1): 114, 176, 288, 304, 374, 417, 467, 472, 483, 518, 540, 570, 619, 695, 734, 775, 788, 805, 885, 918, 921, 977, 986, 1000, 1034, 1121, 1141, 1153, 1230, 1255, 1306, 1379, 1384, 1420, 1458, 1510, 1542, 1618, 1624, 1650, 1667, 3148, 3186, 3196, 3206, 3212, 3583, 3703
Zero-point energy: 88.0 kcal/mol
Entropy at 298.15 K (vibrations below 60 cm^-1 counted as 60): 366.2 J/(mol K)
Rotational constants (GHz): 2.897, 0.890, 0.681

N#CC(=O)c1cc(SCc2nonc2F)nc(F)c1CO, C11H6F2N4O3S:

Frequencies (harmonic, cm-1): 14, 18, 30, 39, 65, 91, 103, 118, 146, 152, 205, 213, 227, 252, 267, 277, 316, 330, 358, 382, 409, 432, 473, 479, 497, 530, 572, 607, 617, 647, 651, 656, 707, 736, 759, 764, 776, 810, 848, 877, 891, 898, 938, 947, 974, 1051, 1077, 1110, 1161, 1193, 1234, 1240, 1263, 1295, 1302, 1319, 1393, 1416, 1437, 1446, 1467, 1481, 1512, 1569, 1591, 1634, 1643, 1734, 2271, 3050, 3086, 3147, 3158, 3200, 3815
Zero-point energy: 106.3 kcal/mol
Entropy at 298.15 K (vibrations below 60 cm^-1 counted as 60): 590.4 J/(mol K)
Rotational constants (GHz): 0.441, 0.170, 0.144

O=CC#[N+][O-], C2HNO2:

Frequencies (harmonic, cm-1): 76, 93, 492, 509, 520, 876, 971, 1387, 1445, 1734, 2301, 3012
Zero-point energy: 19.2 kcal/mol
Entropy at 298.15 K (vibrations below 60 cm^-1 counted as 60): 303.9 J/(mol K)
Rotational constants (GHz): 87.234, 2.293, 2.234

O=C(N[C@H](CO)c1cccnc1)[C@H]1CCc2ncncc2C1, C16H18N4O2:

Frequencies (harmonic, cm-1): 15, 33, 40, 46, 71, 81, 109, 126, 162, 174, 210, 260, 269, 280, 304, 320, 352, 375, 391, 408, 421, 457, 478, 501, 522, 541, 576, 601, 614, 625, 667, 695, 698, 731, 738, 752, 803, 819, 844, 851, 884, 892, 922, 943, 949, 966, 976, 985, 1008, 1009, 1014, 1040, 1056, 1064, 1086, 1105, 1116, 1123, 1135, 1140, 1178, 1199, 1201, 1213, 1216, 1239, 1242, 1258, 1265, 1272, 1279, 1292, 1312, 1318, 1356, 1366, 1371, 1383, 1385, 1390, 1401, 1434, 1462, 1471, 1483, 1484, 1496, 1501, 1504, 1513, 1567, 1600, 1619, 1624, 1641, 1716, 2981, 3031, 3032, 3048, 3048, 3068, 3077, 3094, 3101, 3122, 3150, 3159, 3167, 3180, 3188, 3208, 3638, 3651
Zero-point energy: 206.7 kcal/mol
Entropy at 298.15 K (vibrations below 60 cm^-1 counted as 60): 581.0 J/(mol K)
Rotational constants (GHz): 0.360, 0.281, 0.188

O=C(N[C@H](CO)c1cccnc1)[C@@H]1CCc2ncncc2C1, C16H18N4O2:

Frequencies (harmonic, cm-1): 10, 29, 33, 41, 71, 73, 107, 123, 140, 175, 185, 212, 250, 272, 291, 310, 341, 364, 405, 408, 422, 439, 492, 499, 522, 534, 555, 593, 619, 627, 659, 684, 704, 730, 738, 761, 791, 820, 844, 865, 885, 905, 918, 939, 952, 961, 974, 1008, 1008, 1015, 1030, 1043, 1059, 1084, 1096, 1117, 1119, 1123, 1139, 1152, 1173, 1196, 1209, 1214, 1222, 1237, 1260, 1265, 1267, 1278, 1287, 1296, 1311, 1322, 1334, 1365, 1373, 1385, 1386, 1396, 1404, 1437, 1458, 1477, 1483, 1488, 1495, 1504, 1510, 1516, 1557, 1606, 1621, 1627, 1643, 1718, 2987, 3012, 3015, 3038, 3043, 3046, 3076, 3091, 3099, 3105, 3155, 3156, 3179, 3184, 3191, 3211, 3637, 3648
Zero-point energy: 206.5 kcal/mol
Entropy at 298.15 K (vibrations below 60 cm^-1 counted as 60): 591.1 J/(mol K)
Rotational constants (GHz): 0.558, 0.127, 0.113

O=C[C@H](/C=C/c1ccc(F)cc1)c1ccco1, C14H11FO2:

Frequencies (harmonic, cm-1): 18, 37, 44, 48, 69, 88, 126, 161, 207, 232, 281, 361, 379, 393, 421, 449, 455, 471, 526, 588, 609, 646, 695, 718, 750, 764, 816, 821, 828, 839, 866, 881, 892, 900, 933, 956, 964, 976, 996, 1028, 1033, 1064, 1069, 1105, 1114, 1179, 1181, 1218, 1228, 1250, 1268, 1271, 1288, 1320, 1325, 1344, 1361, 1409, 1422, 1446, 1550, 1552, 1637, 1644, 1656, 1700, 1776, 2967, 3068, 3156, 3161, 3183, 3194, 3217, 3218, 3259, 3270, 3294
Zero-point energy: 133.8 kcal/mol
Entropy at 298.15 K (vibrations below 60 cm^-1 counted as 60): 521.3 J/(mol K)
Rotational constants (GHz): 0.899, 0.208, 0.177